Conformers (computed, isolated molecules, atoms numbered as in the SMILES, hydrogens last, from a machine-learned potential, ±0.4 kJ/mol):

CC(C)[C@@H](Cc1ncc2c(n1)CCC[C@H]2[Si](C)(C)C)OB(O)O:

conformer  shape                                                                                                                               ΔE (kJ/mol)
1          C1-C2-C4-C5 -64°; C2-C4-C5-C6 -109°; C4-C5-C6-N7 123°; C14-C15-Si16-C17 -41°; C2-C4-O20-B21 158°; hydrogen bond O23-H···N11 1.88 Å  0.0
2          C1-C2-C4-C5 -60°; C2-C4-C5-C6 -169°; C4-C5-C6-N7 92°; C14-C15-Si16-C17 -46°; C2-C4-O20-B21 141°                                     1.6
3          C1-C2-C4-C5 -61°; C2-C4-C5-C6 -176°; C4-C5-C6-N7 56°; C14-C15-Si16-C17 -43°; C2-C4-O20-B21 134°; hydrogen bond O23-H···N7 2.12 Å    1.6
4          C1-C2-C4-C5 178°; C2-C4-C5-C6 -55°; C4-C5-C6-N7 115°; C14-C15-Si16-C17 -155°; C2-C4-O20-B21 150°                                    23.0
5          C1-C2-C4-C5 178°; C2-C4-C5-C6 -56°; C4-C5-C6-N7 -64°; C14-C15-Si16-C17 -35°; C2-C4-O20-B21 118°                                     24.5

CC(=O)NCNS(=O)(=O)COC(C)=O:

conformer  shape                                                                                                                        ΔE (kJ/mol)
1          C1-C2-N4-C5 171°; C2-N4-C5-N6 68°; N4-C5-N6-S7 74°; C5-N6-S7-O8 32°; N6-S7-C10-O11 -55°                                      0.0
2          C1-C2-N4-C5 -173°; C2-N4-C5-N6 65°; N4-C5-N6-S7 73°; C5-N6-S7-O8 -22°; N6-S7-C10-O11 -139°                                   6.9
3          C1-C2-N4-C5 172°; C2-N4-C5-N6 -63°; N4-C5-N6-S7 -73°; C5-N6-S7-O8 23°; N6-S7-C10-O11 141°                                    7.3
4          C1-C2-N4-C5 179°; C2-N4-C5-N6 -64°; N4-C5-N6-S7 -166°; C5-N6-S7-O8 177°; N6-S7-C10-O11 -51°; hydrogen bond N6-H···O3 2.29 Å  9.4
5          C1-C2-N4-C5 171°; C2-N4-C5-N6 -86°; N4-C5-N6-S7 115°; C5-N6-S7-O8 38°; N6-S7-C10-O11 -92°                                    12.0

C[Si](C)(C)[C@@H]1C[C@H](/C=N/O)CO1:

conformer  shape                                                     ΔE (kJ/mol)
1          C1-Si2-C5-C6 -60°; C6-C7-C8-N9 119°; C8-N9-O10-H27 180°   0.0
2          C1-Si2-C5-C6 -60°; C6-C7-C8-N9 120°; C8-N9-O10-H27 -180°  0.1
3          C1-Si2-C5-C6 -180°; C6-C7-C8-N9 119°; C8-N9-O10-H27 180°  0.1
4          C1-Si2-C5-C6 -62°; C6-C7-C8-N9 120°; C8-N9-O10-H27 180°   0.2
5          C1-Si2-C5-C6 59°; C6-C7-C8-N9 122°; C8-N9-O10-H27 -180°   0.4

CC(C)(C)CNC(=O)OCCO:

conformer  shape                                                                                                                          ΔE (kJ/mol)
1          C1-C2-C5-N6 61°; C2-C5-N6-C7 98°; C5-N6-C7-O8 7°; N6-C7-O9-C10 -173°; C7-O9-C10-C11 -77°; hydrogen bond O12-H···O8 1.87 Å      0.0
2          C1-C2-C5-N6 -179°; C2-C5-N6-C7 -103°; C5-N6-C7-O8 2°; N6-C7-O9-C10 -174°; C7-O9-C10-C11 -75°; hydrogen bond O12-H···O8 1.88 Å  0.4
3          C1-C2-C5-N6 -61°; C2-C5-N6-C7 99°; C5-N6-C7-O8 2°; N6-C7-O9-C10 -180°; C7-O9-C10-C11 86°                                       5.7
4          C1-C2-C5-N6 -61°; C2-C5-N6-C7 99°; C5-N6-C7-O8 -177°; N6-C7-O9-C10 175°; C7-O9-C10-C11 75°; hydrogen bond O12-H···O8 1.87 Å    5.9
5          C1-C2-C5-N6 -62°; C2-C5-N6-C7 99°; C5-N6-C7-O8 3°; N6-C7-O9-C10 -179°; C7-O9-C10-C11 180°                                      6.1

CC[C@@H](C)Cc1ccccc1:

conformer  shape                                                 ΔE (kJ/mol)
1          C1-C2-C3-C4 62°; C2-C3-C5-C6 172°; C3-C5-C6-C7 107°   0.0
2          C1-C2-C3-C4 63°; C2-C3-C5-C6 62°; C3-C5-C6-C7 72°     0.1
3          C1-C2-C3-C4 172°; C2-C3-C5-C6 175°; C3-C5-C6-C7 107°  0.4
4          C1-C2-C3-C4 170°; C2-C3-C5-C6 -64°; C3-C5-C6-C7 90°   2.0
5          C1-C2-C3-C4 64°; C2-C3-C5-C6 -63°; C3-C5-C6-C7 -89°   2.8

CO[C@@H](O)[C@@H](c1ccncn1)C(C)(C)C:

conformer  shape                                                                                                                        ΔE (kJ/mol)
1          C1-O2-C3-O4 71°; O2-C3-O4-H20 58°; O2-C3-C5-C6 58°; C3-C5-C6-C7 -125°; C3-C5-C12-C13 -163°                                   0.0
2          C1-O2-C3-O4 65°; O2-C3-O4-H20 69°; O2-C3-C5-C6 -74°; C3-C5-C6-C7 50°; C3-C5-C12-C13 43°                                      0.9
3          C1-O2-C3-O4 67°; O2-C3-O4-H20 58°; O2-C3-C5-C6 -85°; C3-C5-C6-C7 -145°; C3-C5-C12-C13 160°; hydrogen bond O4-H···N11 2.15 Å  6.6
4          C1-O2-C3-O4 66°; O2-C3-O4-H20 -88°; O2-C3-C5-C6 -75°; C3-C5-C6-C7 49°; C3-C5-C12-C13 43°                                     10.9